**Computed reaction energies (isolated molecules, 298.15 K, ±0.7 kcal/mol)**

reaction: heat of reaction (kcal/mol), ΔG (kcal/mol)
C=CC(Cl)C=O + O = C=CC(Cl)C(O)O: -10.1, 1.8
C=CC(Cl)C=O + C#N = C=CC(Cl)C(O)C#N: -14.9, -3.6
C=CC(Cl)C=O + C = C=CC(C)Cl + C=O: 6.6, 5.7
C=CC(Cl)C=O + O = CC(O)C(Cl)C=O: -15.0, -3.1
NC(C=O)C(=O)OCBr + O = NC(C(=O)OCBr)C(O)O: -11.0, 0.7
NC(C=O)C(=O)OCBr + [H][H] = NC(CO)C(=O)OCBr: -21.7, -12.6
NC(C=O)C(=O)OCBr + O = NC(C=O)C(=O)O + OCBr: -2.3, -3.1
NC(C=O)C(=O)OCBr + C = CC(N)C=O + O=COCBr: 8.3, 5.7
Nc1cccc(S(=O)(=O)NCC(=O)O)c1 + ClCl = Nc1cccc(S(=O)(=O)NC(Cl)C(=O)O)c1 + Cl: -25.0, -24.3
Nc1cccc(S(=O)(=O)NCC(=O)O)c1 + CO = COC(=O)CNS(=O)(=O)c1cccc(N)c1 + O: -6.1, -4.7
Nc1cccc(S(=O)(=O)NCC(=O)O)c1 + O[N+](=O)[O-] = Nc1cccc(S(=O)(=O)NCC(=O)O)c1[N+](=O)[O-] + O: -22.5, -20.7
Nc1cccc(S(=O)(=O)NCC(=O)O)c1 = CNS(=O)(=O)c1cccc(N)c1 + O=C=O: -6.4, -17.8
NCCCCCCO + ClCl = NCCCC(Cl)CCO + Cl: -30.2, -31.4
NCCCCCCO + ClCl = NC(Cl)CCCCCO + Cl: -34.3, -35.3
NCCCCCCO + C = CCCCCCO + CN: 6.7, 2.5
NCCCCCCO = NCCCCCC=O + [H][H]: 18.6, 8.1
C=CC(N=C=O)c1ccccc1 + O[N+](=O)[O-] = C=CC(N=C=O)c1ccccc1[N+](=O)[O-] + O: -27.3, -25.5
C=CC(N=C=O)c1ccccc1 + Br = CC(Br)C(N=C=O)c1ccccc1: -19.8, -8.6
C=CC(N=C=O)c1ccccc1 + C=CC=C = O=C=NC(c1ccccc1)C1CC=CCC1: -41.5, -26.6
C=CC(N=C=O)c1ccccc1 + [H][H] = CCC(N=C=O)c1ccccc1: -31.7, -23.0
CC(=O)CC(=O)OC(C)CF + ClCl = CC(=O)C(Cl)C(=O)OC(C)CF + Cl: -23.3, -22.8
CC(=O)CC(=O)OC(C)CF + C = CC(=O)CC(=O)OC(C)C + CF: 4.3, 2.7
CC(=O)CC(=O)OC(C)CF + C#N = CC(CF)OC(=O)CC(C)(O)C#N: -13.7, -1.6
CC(=O)CC(=O)OC(C)CF + O = CC(=O)CC(=O)O + CC(O)CF: 2.3, 0.4
NCC1CC(O)CCC1=O + NO = NCC1CC(O)CCC1=NO + O: -9.6, -8.2
NCC1CC(O)CCC1=O + C#N = N#CC1(O)CCC(O)CC1CN: -15.8, -4.0
NCC1CC(O)CCC1=O = NCC1C=CCCC1=O + O: 11.0, -0.6
NCC1CC(O)CCC1=O = NCC1CC=CCC1=O + O: 10.3, -1.4
NC(=O)CNS(=O)(=O)c1ccccc1 + ClCl = NC(=O)C(Cl)NS(=O)(=O)c1ccccc1 + Cl: -28.6, -27.8
NC(=O)CNS(=O)(=O)c1ccccc1 + O = N + O=C(O)CNS(=O)(=O)c1ccccc1: 1.8, 2.2
NC(=O)CNS(=O)(=O)c1ccccc1 + O[N+](=O)[O-] = NC(=O)CNS(=O)(=O)c1ccccc1[N+](=O)[O-] + O: -24.2, -22.2
NC(=O)CNS(=O)(=O)c1ccccc1 + C = CC(N)=O + CNS(=O)(=O)c1ccccc1: 4.3, 0.5